Calculated enthalpies of isomers (gas phase, 298.15 K, machine-learned potential, ±1.1 kJ/mol)

**C10H12F4O3**

{"isomer": "C[C@@H]1[C@H]2COCO[C@@]2(C(F)F)[C@@H]2O[C@@]21C(F)F", "delta_h_relative_to_the_lowest_isomer_listed_kj_per_mol": 0}
{"isomer": "C[C@@H]1[C@@H]2COCO[C@]2(C(F)F)[C@@H]2O[C@@]21C(F)F", "delta_h_relative_to_the_lowest_isomer_listed_kj_per_mol": 15}

**C13H14O2**

{"isomer": "Cc1ccc(CC(=O)/C=C/[C@@H]2CO2)cc1", "delta_h_relative_to_the_lowest_isomer_listed_kj_per_mol": 0}
{"isomer": "Cc1ccc(CC(=O)/C=C\\[C@@H]2CO2)cc1", "delta_h_relative_to_the_lowest_isomer_listed_kj_per_mol": 4}

**C11H17N3O5S**

{"isomer": "COCN(CO)N(/C=N\\O)c1ccccc1S(C)(=O)=O", "delta_h_relative_to_the_lowest_isomer_listed_kj_per_mol": 0}
{"isomer": "COCN(CO)N(/C=N/O)c1ccccc1S(C)(=O)=O", "delta_h_relative_to_the_lowest_isomer_listed_kj_per_mol": 4}

**C8H16O**

{"isomer": "CO[C@@H]1CCC[C@H](C)C1", "delta_h_relative_to_the_lowest_isomer_listed_kj_per_mol": 0}
{"isomer": "CO[C@@H]1CCC[C@@H](C)C1", "delta_h_relative_to_the_lowest_isomer_listed_kj_per_mol": 8}